Computed conformers of CN(C)c1cccc2cc(N)[nH]c12 (isolated molecules, atoms numbered as in the SMILES, hydrogens last, ±0.1 kcal/mol)

conformer  shape                                 relative energy (kcal/mol)
1          C1-N2-C4-C5 17°; C9-C10-N11-H24 2°    0.00
2          C1-N2-C4-C5 116°; C9-C10-N11-H24 -2°  4.11